Bond lengths and angles of CP(C)C[C@H](CO)S(C)(=O)=O (calculated, isolated molecules, atoms numbered as in the SMILES, hydrogens last):

bond: length (Å)
- C1-P2: 1.836
- P2-C3: 1.836
- P2-C4: 1.855
- C4-C5: 1.527
- C5-C6: 1.530
- C6-O7: 1.405
- C5-S8: 1.793
- S8-C9: 1.768
- S8=O10: 1.433
- S8=O11: 1.444

angle: value (degrees)
- C1-P2-C3: 98.5
- C1-P2-C4: 97.8
- C3-P2-C4: 101.1
- P2-C4-C5: 112.3
- C4-C5-C6: 113.8
- C4-C5-S8: 108.3
- C6-C5-S8: 110.5
- C5-C6-O7: 113.4
- C5-S8-C9: 105.0
- C5-S8-O10: 109.0
- C5-S8-O11: 107.6
- C9-S8-O10: 107.4
- C9-S8-O11: 107.5
- O10-S8-O11: 119.4